# Bonds broken and formed (computed, isolated molecules, 298.15 K, bond dissociation enthalpies in kJ/mol, from a machine-learned potential, ±2 kJ/mol)

C#CCOCC=O + methane, C -> C#CCOCC(C)=O + hydrogen, [H][H]
Broken: C-H in C#CCOCC=O 370.4, C-H in methane, C 438.0
Formed: C-C in C#CCOCC(C)=O 353.3, H-H in hydrogen, [H][H] 435.4
ΔH = 808.4 - 788.7 = 19.7 kJ/mol

CC#CC(F)F + water, O -> OC(F)F + propyne, C#CC
Broken: C-C in CC#CC(F)F 515.6, O-H in water, O 496.4
Formed: C-O in OC(F)F 468.1, C-H in propyne, C#CC 558.1
ΔH = 1012.0 - 1026.2 = -14.2 kJ/mol

CC(C)(C=O)CC(N)=O + hydrogen bromide, Br -> NC(=O)CBr + CC(C)C=O
Broken: C-C in CC(C)(C=O)CC(N)=O 310.5, Br-H in hydrogen bromide, Br 364.7
Formed: C-Br in NC(=O)CBr 277.2, C-H in CC(C)C=O 358.7
ΔH = 675.2 - 635.9 = 39.3 kJ/mol

C=CCCOC(F)(F)F + chloromethane, CCl -> 1-butene, C=CCC + FC(F)(F)OCCl
Broken: C-C in C=CCCOC(F)(F)F 319.7, C-Cl in chloromethane, CCl 349.7
Formed: C-C in 1-butene, C=CCC 313.6, C-Cl in FC(F)(F)OCCl 342.8
ΔH = 669.4 - 656.4 = 13.0 kJ/mol